## Electron affinities of radicals, calculated (isolated molecules, 298.15 K, ±1.9 kJ/mol)

| radical | anion | electron affinity (kJ/mol) |
| --- | --- | --- |
| C#CCC(=O)[C]1CC1 | C#CCC(=O)[C-]1CC1 | 183.0 |
| CC(C)COCCC[O] | CC(C)COCCC[O-] | 183.8 |
| C#C[CH]C(=O)C1CC1 | C#C[CH-]C(=O)C1CC1 | 206.3 |
| [C]#CCC(=O)C1CC1 | [C-]#CCC(=O)C1CC1 | 313.2 |